Computed bond dissociation enthalpy by substituent (gas phase, 298.15 K, ±0.5 kcal/mol):

substituent: molecule; product; bond dissociation enthalpy (kcal/mol)
- dimethylamino: CN(C)c1ncccc1Cl; CN(C)c1ncc[c]c1Cl + [H]; 113.5
- cyclopropyl: Clc1cccnc1C1CC1; Clc1[c]ccnc1C1CC1 + [H]; 113.7
- methyl: Cc1ncccc1Cl; Cc1ncc[c]c1Cl + [H]; 113.8
- methylthio: CSc1ncccc1Cl; CSc1ncc[c]c1Cl + [H]; 113.8
- bromo: Clc1cccnc1Br; Clc1[c]ccnc1Br + [H]; 114.0
- acetyl: CC(=O)c1ncccc1Cl; CC(=O)c1ncc[c]c1Cl + [H]; 114.0
- mercapto: Sc1ncccc1Cl; Sc1ncc[c]c1Cl + [H]; 114.0
- acetamido: CC(=O)Nc1ncccc1Cl; CC(=O)Nc1ncc[c]c1Cl + [H]; 114.0
- methoxycarbonyl: COC(=O)c1ncccc1Cl; COC(=O)c1ncc[c]c1Cl + [H]; 114.1
- methoxy: COc1ncccc1Cl; COc1ncc[c]c1Cl + [H]; 114.1
- carboxy: O=C(O)c1ncccc1Cl; O=C(O)c1ncc[c]c1Cl + [H]; 114.5
- cyano: N#Cc1ncccc1Cl; N#Cc1ncc[c]c1Cl + [H]; 114.6

- carbamoyl: NC(=O)C1CCC=C1CC(=O)O; NC(=O)C1C[CH]C=C1CC(=O)O + [H]; 84.1
- H: O=C(O)CC1=CCCC1; O=C(O)CC1=C[CH]CC1 + [H]; 84.5
- ethyl: CCC1CCC=C1CC(=O)O; CCC1C[CH]C=C1CC(=O)O + [H]; 84.8
- aminomethyl: NCC1CCC=C1CC(=O)O; NCC1C[CH]C=C1CC(=O)O + [H]; 85.0
- 2-thienyl: O=C(O)CC1=CCCC1c1cccs1; O=C(O)CC1=C[CH]CC1c1cccs1 + [H]; 85.1
- 2-furyl: O=C(O)CC1=CCCC1c1ccco1; O=C(O)CC1=C[CH]CC1c1ccco1 + [H]; 85.1